Distorted molecules: computed positions (Å), relaxed positions (Å), forces (eV/Å, ±0.009) and work on the way back, half of force times distance (eV); atoms in the order of the SMILES, hydrogens last

**FC(F)(F)C[C@@H](Cl)c1cccs1**

18
positions, relaxed positions, forces, work
F 2.009 -2.059 -0.313 2.009 -2.059 -0.313 -0.007 0.011 -0.002 0.000
C 2.070 -0.985 0.488 2.070 -0.985 0.488 0.011 -0.008 0.016 0.000
F 2.151 0.089 -0.299 2.151 0.089 -0.299 -0.001 0.009 -0.003 0.000
F 3.217 -1.064 1.172 3.217 -1.064 1.172 -0.004 -0.007 -0.007 0.000
C 0.898 -0.939 1.438 0.898 -0.939 1.438 -0.005 -0.001 -0.026 0.000
C -0.454 -0.994 0.735 -0.454 -0.994 0.735 0.003 -0.012 0.011 0.000
Cl -1.696 -1.289 2.012 -1.696 -1.289 2.012 0.003 -0.001 -0.005 0.000
C -0.805 0.209 -0.064 -0.805 0.209 -0.064 -0.017 0.104 0.027 0.000
C -1.132 0.234 -1.391 -1.132 0.234 -1.391 0.154 3.086 2.116 0.000
C -1.395 1.545 -1.869 -1.395 1.545 -1.869 0.010 0.053 0.063 0.000
C -1.262 2.487 -0.889 -1.262 2.487 -0.889 -0.014 0.002 -0.025 0.000
S -0.823 1.791 0.611 -0.823 1.791 0.611 0.007 0.003 0.012 0.000
H 0.997 -1.798 2.098 0.997 -1.798 2.098 0.003 -0.011 0.002 0.000
H 0.985 -0.035 2.037 0.985 -0.035 2.037 -0.003 0.013 0.008 0.000
H -0.500 -1.864 0.085 -0.500 -1.864 0.085 0.007 -0.011 0.003 0.000
H -1.174 -0.587 -1.951 -1.177 -0.658 -2.000 -0.164 -3.225 -2.207 0.169
H -1.672 1.778 -2.885 -1.672 1.778 -2.885 0.007 -0.006 0.010 0.000
H -1.410 3.550 -0.965 -1.410 3.550 -0.965 0.008 -0.001 0.004 0.000

Sum of the work: 0.169 eV. Energy above the relaxed shape: 0.155 eV

**CONC(=S)NC(C)=O**

17
positions, relaxed positions, forces, work
C -1.173 2.103 2.386 -1.247 2.057 2.227 -1.085 -0.127 -4.443 0.396
O -1.911 1.280 1.324 -1.844 1.267 1.194 1.217 -0.430 -0.225 0.058
N -0.967 0.691 0.490 -0.866 0.692 0.421 1.656 -2.005 -0.607 0.104
C -0.321 -0.588 0.708 -0.410 -0.524 0.729 -9.765 8.454 7.318 0.782
S -0.605 -1.410 2.079 -0.703 -1.364 2.119 -0.216 -0.978 1.320 0.014
N 0.471 -0.929 -0.127 0.427 -1.082 -0.246 5.287 4.420 -12.759 0.305
C 0.689 -0.628 -1.572 0.717 -0.612 -1.503 -0.703 2.873 0.969 0.047
C 1.563 -1.522 -2.451 1.586 -1.520 -2.329 -7.700 -6.038 3.676 0.130
O 0.299 0.469 -1.955 0.293 0.447 -1.933 0.215 -1.425 0.014 0.015
H -2.073 2.594 2.729 -2.083 2.444 2.800 0.342 -0.229 1.608 0.073
H -0.568 1.307 2.815 -0.618 1.434 2.860 0.003 0.937 1.077 0.084
H -0.688 2.883 1.722 -0.674 2.875 1.795 0.289 -0.972 1.335 0.055
H -0.765 1.075 -0.440 -0.739 1.065 -0.515 -0.627 0.396 0.688 -0.036
H 0.675 -1.733 0.097 0.796 -1.974 0.039 3.797 -10.582 2.159 1.442
H 0.901 -2.087 -3.281 0.954 -2.038 -3.048 1.349 1.365 2.055 0.309
H 2.213 -1.006 -2.882 2.294 -0.910 -2.880 5.572 4.423 -3.509 0.434
H 1.954 -2.271 -1.753 2.117 -2.256 -1.731 0.370 -0.081 -0.680 0.022

Sum of the work: 4.233 eV. Energy above the relaxed shape: 3.962 eV

**CSCCN=O**

13
positions, relaxed positions, forces, work
C 1.503 1.268 0.773 1.503 1.268 0.773 1.105 -1.162 -1.051 0.000
S 1.699 -0.269 -0.734 1.666 -0.012 -0.483 -0.304 3.198 3.143 0.810
C -0.072 -0.254 -0.900 -0.072 -0.254 -0.900 -0.322 -1.015 -1.010 0.000
C -0.829 -0.978 0.190 -0.829 -0.978 0.190 0.154 0.002 0.028 0.000
N -2.265 -1.248 -0.089 -2.265 -1.248 -0.089 0.016 0.032 -0.046 0.000
O -2.638 -0.858 -1.169 -2.638 -0.858 -1.169 -0.028 -0.003 0.016 0.000
H 2.511 1.552 1.064 2.511 1.552 1.064 0.018 -0.168 -0.155 0.000
H 0.977 0.909 1.653 0.977 0.909 1.653 -0.036 -0.461 -0.299 0.000
H 0.996 2.139 0.363 0.996 2.139 0.363 -0.039 -0.382 -0.485 0.000
H -0.084 -0.836 -1.820 -0.084 -0.836 -1.820 -0.953 -0.123 -0.209 0.000
H -0.529 0.709 -1.123 -0.529 0.709 -1.123 0.383 0.071 0.049 0.000
H -0.836 -0.434 1.136 -0.836 -0.434 1.136 0.011 0.006 0.015 0.000
H -0.396 -1.958 0.405 -0.396 -1.958 0.405 -0.006 0.004 0.003 0.000

Sum of the work: 0.810 eV. Energy above the relaxed shape: 1.026 eV